## Calculated heats of reaction (isolated molecules, 298.15 K, machine-learned potential, ±0.03 eV)

| reaction | type | reaction enthalpy (eV) |
| --- | --- | --- |
| CC(C)(C)Cc1cccc(OS(=O)(=O)O)c1 + methane, C → ethane, CC + CC(C)Cc1cccc(OS(=O)(=O)O)c1 | exchange of groups with methane | 0.226 |
| CC(C)(C)Cc1cccc(OS(=O)(=O)O)c1 + chlorine, ClCl → CC(C)(C)C(Cl)c1cccc(OS(=O)(=O)O)c1 + hydrogen chloride, Cl | chlorination of a saturated carbon | -1.232 |
| CC(C)(C)Cc1cccc(OS(=O)(=O)O)c1 + chlorine, ClCl → CC(C)(C)Cc1cc(OS(=O)(=O)O)ccc1Cl + hydrogen chloride, Cl | chlorination of the aromatic ring | -1.204 |
| CC(C)(C)Cc1cccc(OS(=O)(=O)O)c1 + methane, C → neopentane, CC(C)(C)C + Cc1cccc(OS(=O)(=O)O)c1 | exchange of groups with methane | 0.132 |
| CC(C)(C)Cc1cccc(OS(=O)(=O)O)c1 + chlorine, ClCl → CC(C)(C)Cc1ccc(Cl)c(OS(=O)(=O)O)c1 + hydrogen chloride, Cl | chlorination of the aromatic ring | -1.223 |
| CC(C)(C)Cc1cccc(OS(=O)(=O)O)c1 + nitric acid, O[N+](=O)[O-] → CC(C)(C)Cc1cccc(OS(=O)(=O)O)c1[N+](=O)[O-] + water, O | nitration of the aromatic ring with nitric acid | -1.158 |
| CC(C)(C)Cc1cccc(OS(=O)(=O)O)c1 + water, O → CC(C)(C)Cc1cccc(O)c1 + O=S(=O)(O)O | hydrolysis of the sulfonate or sulfate | 0.004 |
| CC(C)(C)Cc1cccc(OS(=O)(=O)O)c1 + chlorine, ClCl → CC(C)(CCl)Cc1cccc(OS(=O)(=O)O)c1 + hydrogen chloride, Cl | chlorination of a saturated carbon | -1.261 |
| C=C(F)COC=CCN + hydrogen, [H][H] → CC(F)COC=CCN | hydrogenation of the C=C bond | -1.346 |
| C=C(F)COC=CCN + chlorine, ClCl → C=C(F)C(Cl)OC=CCN + hydrogen chloride, Cl | chlorination of a saturated carbon | -1.248 |
| C=C(F)COC=CCN + hydrogen, [H][H] → C=C(F)COCCCN | hydrogenation of the C=C bond | -1.146 |
| C=C(F)COC=CCN + hydrogen chloride, Cl → CC(F)(Cl)COC=CCN | addition of hydrogen chloride to the C=C bond | -0.821 |
| C=C(F)COC=CCN + hydrogen bromide, Br → CC(F)(Br)COC=CCN | addition of hydrogen bromide to the C=C bond | -0.847 |
| C=C(F)COC=CCN + methane, C → C=CF + CCOC=CCN | exchange of groups with methane | 0.207 |
| C=C(F)COC=CCN + bromine, BrBr → C=C(F)COC(Br)C(Br)CN | addition of bromine to the C=C bond | -1.243 |
| C=C(F)COC=CCN + water, O → C=C(F)COCC(O)CN | addition of water to the C=C bond | -0.437 |
| COC(=O)CC(N)CC(=O)OC + methane, C → CCC(=O)OC + COC(=O)CCN | exchange of groups with methane | 0.241 |
| COC(=O)CC(N)CC(=O)OC + methane, C → CCC(N)CC(=O)OC + methyl formate, COC=O | exchange of groups with methane | 0.426 |
| COC(=O)CC(N)CC(=O)OC + chlorine, ClCl → COC(=O)CC(N)(Cl)CC(=O)OC + hydrogen chloride, Cl | chlorination of a saturated carbon | -1.536 |
| COC(=O)CC(N)CC(=O)OC + chlorine, ClCl → COC(=O)CC(N)CC(=O)OCCl + hydrogen chloride, Cl | chlorination of a saturated carbon | -1.167 |
| COC(=O)CC(N)CC(=O)OC + water, O → methanol, CO + COC(=O)CC(N)CC(=O)O | hydrolysis of the C(=O)-O bond | 0.189 |
| C=CCCC(=O)C=C(O)C#CC + hydrogen bromide, Br → C=CCCC(=O)CC(O)(Br)C#CC | addition of hydrogen bromide to the C=C bond | -0.124 |
| C=CCCC(=O)C=C(O)C#CC + hydrogen, [H][H] → C=CCCC(=O)CC(O)C#CC | hydrogenation of the C=C bond | -0.552 |
| C=CCCC(=O)C=C(O)C#CC + bromine, BrBr → C=CCCC(=O)C(Br)C(O)(Br)C#CC | addition of bromine to the C=C bond | -0.499 |
| C=CCCC(=O)C=C(O)C#CC + water, O → C=CCCC(=O)C(O)C(O)C#CC | addition of water to the C=C bond | 0.223 |
| C=CCCC(=O)C=C(O)C#CC + hydrogen cyanide, C#N → C=CCCC(O)(C#N)C=C(O)C#CC | addition of hydrogen cyanide to the carbonyl group | -0.018 |
| C=CCCC(=O)C=C(O)C#CC + 1,3-butadiene, C=CC=C → C=CCCC(=O)C1CC=CCC1(O)C#CC | Diels-Alder reaction with 1,3-butadiene | -1.152 |
| C=CCCC(=O)C=C(O)C#CC + hydrogen chloride, Cl → C=CCCC(=O)CC(O)(Cl)C#CC | addition of hydrogen chloride to the C=C bond | 0.000 |
| C=CCCC(=O)C=C(O)C#CC + hydrogen, [H][H] → C=CCCC(=O)C=C(O)C=CC | hydrogenation of the C#C bond to C=C | -1.909 |
| OB(O)C#CCOc1ccccc1 + chlorine, ClCl → OB(O)C#CC(Cl)Oc1ccccc1 + hydrogen chloride, Cl | chlorination of a saturated carbon | -1.169 |
| OB(O)C#CCOc1ccccc1 + methane, C → CC#CB(O)O + anisole, COc1ccccc1 | exchange of groups with methane | 0.053 |
| OB(O)C#CCOc1ccccc1 + chlorine, ClCl → OB(O)C#CCOc1cccc(Cl)c1 + hydrogen chloride, Cl | chlorination of the aromatic ring | -1.276 |
| OB(O)C#CCOc1ccccc1 + hydrogen, [H][H] → OB(O)C=CCOc1ccccc1 | hydrogenation of the C#C bond to C=C | -1.568 |
| OB(O)C#CCOc1ccccc1 + nitric acid, O[N+](=O)[O-] → O=[N+]([O-])c1ccccc1OCC#CB(O)O + water, O | nitration of the aromatic ring with nitric acid | -1.067 |
| OB(O)C#CCOc1ccccc1 + chlorine, ClCl → OB(O)C#CCOc1ccccc1Cl + hydrogen chloride, Cl | chlorination of the aromatic ring | -1.195 |
| OB(O)C#CCOc1ccccc1 + nitric acid, O[N+](=O)[O-] → O=[N+]([O-])c1cccc(OCC#CB(O)O)c1 + water, O | nitration of the aromatic ring with nitric acid | -1.324 |
| OB(O)C#CCOc1ccccc1 + methane, C → dihydroxyborylacetylene, C#CB(O)O + CCOc1ccccc1 | exchange of groups with methane | 0.149 |
| C#CCN=CC[N+](=O)[O-] + methane, C → C#CCN=CC + nitromethane, C[N+](=O)[O-] | exchange of groups with methane | 0.018 |
| C#CCN=CC[N+](=O)[O-] + 3 hydrogen, [H][H] → C#CCN=CCN + 2 water, O | reduction of the nitro group with hydrogen | -4.621 |
| C#CCN=CC[N+](=O)[O-] + chlorine, ClCl → C#CC(Cl)N=CC[N+](=O)[O-] + hydrogen chloride, Cl | chlorination of a saturated carbon | -1.202 |
| C#CCN=CC[N+](=O)[O-] + hydrogen, [H][H] → C=CCN=CC[N+](=O)[O-] | hydrogenation of the C#C bond to C=C | -1.856 |
| C#CCN=CC[N+](=O)[O-] + chlorine, ClCl → C#CCN=CC(Cl)[N+](=O)[O-] + hydrogen chloride, Cl | chlorination of a saturated carbon | -1.017 |
| C#CCN=CC[N+](=O)[O-] + hydrogen, [H][H] → C#CCNCC[N+](=O)[O-] | hydrogenation of the C=N bond | -1.115 |
| C#CCN=CC[N+](=O)[O-] + methane, C → propyne, C#CC + CN=CC[N+](=O)[O-] | exchange of groups with methane | -0.014 |
| C1OOCC1C1CO1 + chlorine, ClCl → ClC1OOCC1C1CO1 + hydrogen chloride, Cl | chlorination of a saturated carbon | -1.358 |
| C1OOCC1C1CO1 + chlorine, ClCl → ClC1OC1C1COOC1 + hydrogen chloride, Cl | chlorination of a saturated carbon | -1.309 |
| C1OOCC1C1CO1 + water, O → OCC(O)C1COOC1 | opening of the epoxide with water | -0.981 |
| CSCN(C)C(C)=O + water, O → acetic acid, CC(=O)O + CNCSC | hydrolysis of the C(=O)-N bond | 0.234 |
| CSCN(C)C(C)=O + hydrogen peroxide, OO → CC(=O)N(C)CS(C)=O + water, O | oxidation of the sulfur atom with hydrogen peroxide | -2.269 |
| CSCN(C)C(C)=O + methane, C → ethane, CC + CSCN(C)C=O | exchange of groups with methane | 0.280 |
| CSCN(C)C(C)=O + chlorine, ClCl → CSCN(C)C(=O)CCl + hydrogen chloride, Cl | chlorination of a saturated carbon | -1.078 |
| CSCN(C)C(C)=O + chlorine, ClCl → CSCN(CCl)C(C)=O + hydrogen chloride, Cl | chlorination of a saturated carbon | -1.348 |